Bond strengths (calculated, isolated molecules, 298.15 K, machine-learned potential, ±0.02 eV)

NC(Cl)Cc1ccc(Cl)cc1

bond: radicals formed; bond dissociation enthalpy (eV)
- C-C: N[CH]Cl + [CH2]c1ccc(Cl)cc1; 3.286
- C-Cl: N[CH]Cc1ccc(Cl)cc1 + [Cl] (chlorine atom); 3.588
- C-H: NC(Cl)[CH]c1ccc(Cl)cc1 + [H] (hydrogen atom); 3.873
- C-N: [NH2] (amino radical) + Cl[CH]Cc1ccc(Cl)cc1; 3.924
- C-H: N[C](Cl)Cc1ccc(Cl)cc1 + [H] (hydrogen atom); 4.112
- C-Cl: NC(Cl)Cc1cc[c]cc1 + [Cl] (chlorine atom); 4.210
- C-C: [CH2]C(N)Cl + Clc1cc[c]cc1; 4.512
- N-H: [NH]C(Cl)Cc1ccc(Cl)cc1 + [H] (hydrogen atom); 4.544
- C-H: NC(Cl)Cc1[c]cc(Cl)cc1 + [H] (hydrogen atom); 4.897
- C-H: NC(Cl)Cc1c[c]c(Cl)cc1 + [H] (hydrogen atom); 4.963

Clc1nc(Br)ns1

- C-Br: Clc1n[c]ns1 + [Br] (bromine atom); 3.470
- C-Cl: [Cl] (chlorine atom) + Brc1n[c]sn1; 4.084